Relaxed molecules: computed positions (Å); atoms in no particular order

22
C9H9BO3
H 0.848 0.638 4.072
O -0.415 -0.724 -3.969
H 2.113 -0.352 0.114
O 3.368 0.159 3.746
H -2.302 0.222 -1.211
H -0.541 -0.876 -4.905
O -2.768 -0.191 -3.854
B -1.537 -0.346 -3.281
C 1.316 -0.084 0.798
C 0.011 0.040 0.315
C 1.611 0.131 2.140
C 0.598 0.477 3.033
C -0.703 0.600 2.567
H -2.809 -0.368 -4.795
C 3.007 -0.012 2.605
H 3.732 -0.296 1.820
C -0.243 -0.190 -1.111
H -2.015 0.482 0.884
C -0.994 0.384 1.225
H 0.629 -0.482 -1.688
C -1.413 -0.074 -1.758
H -1.499 0.863 3.250

Bonds of each atom but hydrogen, with their lengths:
O2: H6 0.957, B8 1.369
O4: C15 1.209
O7: B8 1.367, H14 0.958
B8: O2 1.369, O7 1.367, C21 1.552
C9: H3 1.084, C10 1.397, C11 1.391
C10: C9 1.397, C17 1.467, C19 1.399
C11: C9 1.391, C12 1.394, C15 1.478
C12: H1 1.081, C11 1.394, C13 1.387
C13: C12 1.387, C19 1.390, H22 1.081
C15: O4 1.209, C11 1.478, H16 1.106
C17: C10 1.467, H20 1.086, C21 1.342
C19: C10 1.399, C13 1.390, H18 1.081
C21: H5 1.085, B8 1.552, C17 1.342

Double bonds: O4=C15, C17=C21
Aromatic bonds: C9:C10, C9:C11, C10:C19, C11:C12, C12:C13, C13:C19

SMILES: O=Cc1cccc(/C=C/B(O)O)c1

Atoms in the order of the SMILES: O4, C15, C11, C12, C13, C19, C10, C17, C21, B8, O2, O7, C9


26
C9H13NO3
C 1.168 -1.098 -2.240
C 0.993 -0.774 -0.756
C 2.548 -0.780 -2.785
H -3.843 -2.247 1.628
O 3.321 -1.634 -3.132
H 2.127 1.040 -2.476
H -1.017 2.503 1.211
H 0.418 -0.556 -2.817
H 0.374 0.569 2.772
C -2.389 -0.728 1.756
H 0.829 -0.756 1.730
H -4.287 -0.727 0.851
C 0.060 2.435 1.057
O 0.869 1.538 -1.390
O 2.863 0.517 -2.856
C -3.781 -1.163 1.709
C -1.239 -0.366 1.801
C 0.764 0.702 -0.490
C 0.154 0.092 1.817
H -4.309 -0.856 2.610
N 0.442 1.062 0.772
H 1.020 -2.164 -2.389
H 0.134 -1.327 -0.373
H 1.862 -1.113 -0.188
H 0.570 2.773 1.957
H 0.346 3.056 0.217

Bonds of each atom but hydrogen, with their lengths:
C1: C2 1.529, C3 1.517, H8 1.091, H22 1.086
C2: C1 1.529, C18 1.517, H23 1.091, H24 1.092
C3: C1 1.517, O5 1.203, O15 1.337
O5: C3 1.203
C10: C16 1.459, C17 1.206
C13: H7 1.090, N21 1.453, H25 1.088, H26 1.083
O14: C18 1.233
O15: C3 1.337, H6 0.980
C16: H4 1.089, C10 1.459, H12 1.087, H20 1.089
C17: C10 1.206, C19 1.466
C18: C2 1.517, O14 1.233, N21 1.351
C19: H9 1.090, H11 1.087, C17 1.466, N21 1.455
N21: C13 1.453, C18 1.351, C19 1.455

Double bonds: C3=O5, O14=C18
Triple bond: C10#C17

SMILES: CC#CCN(C)C(=O)CCC(=O)O

Atoms in the order of the SMILES: C16, C10, C17, C19, N21, C13, C18, O14, C2, C1, C3, O5, O15